Calculated bonds broken and formed (gas phase, 298.15 K, bond dissociation enthalpies in kcal/mol, ±0.5 kcal/mol)

C=C=CCC(F)(F)F + chloromethane, CCl → CC(F)(F)F + C=C=CCCl: ΔH -2.5 kcal/mol
  broken: C-C in C=C=CCC(F)(F)F 87.9, C-Cl in chloromethane, CCl 83.6
  formed: C-C in CC(F)(F)F 102.9, C-Cl in C=C=CCCl 71.1

O=C(CCl)CCl + hydrogen bromide, Br → O=C(CCl)CBr + hydrogen chloride, Cl: ΔH -2.7 kcal/mol
  broken: C-Cl in O=C(CCl)CCl 74.8, Br-H in hydrogen bromide, Br 87.2
  formed: C-Br in O=C(CCl)CBr 61.7, Cl-H in hydrogen chloride, Cl 103.0